Calculated geometry (isolated molecules, Å, at the energy minimum):

C[S@@](=O)[C@@H](CC=O)CCc1ccccc1, C12H16O2S

Rotational constants (GHz): 0.771, 0.359, 0.320

31
C12H16O2S
O -1.60 -3.12 0.95
H -0.80 1.76 1.45
C -0.71 -0.41 1.50
C 3.22 1.32 -1.14
H 0.35 -1.92 -1.78
H -3.49 -0.72 0.66
O -2.69 0.12 -2.26
H 4.05 1.39 -1.84
C 2.02 1.95 -1.41
C 2.31 0.50 0.94
H -0.82 -0.11 -0.65
H -2.87 0.91 0.67
H 0.29 1.09 2.66
H 0.05 -1.18 1.64
H -1.44 -0.57 2.29
C 3.37 0.59 0.04
C -0.06 0.97 1.63
H 4.31 0.10 0.26
H 0.39 -3.56 -1.08
C 0.97 1.86 -0.50
H -4.41 0.51 -1.30
C -3.35 0.21 -1.25
H 1.90 2.52 -2.32
C -1.39 -0.59 0.14
C 0.23 -2.50 -0.87
C -2.81 -0.04 0.13
S -1.47 -2.36 -0.32
H 0.03 2.36 -0.72
H 0.91 -2.16 -0.09
H 2.43 -0.06 1.86
C 1.10 1.14 0.68

C[S@@](=O)[C@H](CC=O)CCc1ccccc1, C12H16O2S

Rotational constants (GHz): 0.719, 0.401, 0.324

31
C12H16O2S
C -0.47 0.78 -2.15
H -0.30 -0.69 0.27
C -0.76 -0.32 2.85
H 0.51 -4.34 -0.11
H -3.47 2.37 -2.02
H 2.28 1.26 -1.57
H 0.03 -0.00 -2.70
C 0.84 -2.41 0.90
H -2.31 3.54 -0.18
C -1.80 2.77 -0.73
H 1.65 -1.04 -1.25
H -2.28 0.60 -3.28
C -2.45 2.11 -1.77
H 1.89 -2.67 1.11
C 0.35 -3.26 -0.23
C 0.70 -0.92 0.64
C -0.49 2.43 -0.41
H 0.02 2.94 0.40
C 1.74 -0.42 -0.36
H -0.78 0.10 3.86
H -1.48 0.19 2.22
C 0.19 1.44 -1.12
H -0.95 -1.39 2.89
O 1.85 -0.77 3.05
H 0.30 -2.73 1.79
S 0.89 0.00 2.21
H 1.92 1.68 0.09
C 1.60 1.06 -0.74
C -1.78 1.12 -2.48
H 2.74 -0.60 0.05
O -0.20 -2.84 -1.22